## Conformers, computed (gas phase, atoms numbered as in the SMILES, hydrogens last, machine-learned potential, ±0.1 kcal/mol)

### CN(C)[C@]1(/C=N/O)SOC[C@@H]1CCO

conformer: shape, relative energy (kcal/mol)
- 1: C1-N2-C4-C5 167°; N2-C4-C5-N6 113°; C5-N6-O7-H22 -179°; C10-C11-C12-C13 167°; C11-C12-C13-O14 -60°; hydrogen bond O14-H···N6 2.01 Å, 0.00
- 2: C1-N2-C4-C5 65°; N2-C4-C5-N6 113°; C5-N6-O7-H22 -179°; C10-C11-C12-C13 82°; C11-C12-C13-O14 65°, 2.33
- 3: C1-N2-C4-C5 71°; N2-C4-C5-N6 112°; C5-N6-O7-H22 -179°; C10-C11-C12-C13 170°; C11-C12-C13-O14 91°; hydrogen bond O14-H···N2 1.88 Å, 2.50
- 4: C1-N2-C4-C5 64°; N2-C4-C5-N6 109°; C5-N6-O7-H22 -178°; C10-C11-C12-C13 94°; C11-C12-C13-O14 -59°, 2.53
- 5: C1-N2-C4-C5 164°; N2-C4-C5-N6 108°; C5-N6-O7-H22 180°; C10-C11-C12-C13 -66°; C11-C12-C13-O14 -82°; hydrogen bond O14-H···N2 1.87 Å, 2.84

### CN(C)[C@]1(/C=N\O)SOC[C@H]1CCO

- 1: C1-N2-C4-C5 164°; N2-C4-C5-N6 -87°; C5-N6-O7-H22 -170°; C10-C11-C12-C13 -176°; C11-C12-C13-O14 44°; hydrogen bond O14-H···N2 2.03 Å, 0.00
- 2: C1-N2-C4-C5 60°; N2-C4-C5-N6 45°; C5-N6-O7-H22 -16°; C10-C11-C12-C13 41°; C11-C12-C13-O14 63°; hydrogen bond O7-H···N2 1.81 Å; hydrogen bond O14-H···O9 2.16 Å, 2.50
- 3: C1-N2-C4-C5 62°; N2-C4-C5-N6 34°; C5-N6-O7-H22 -6°; C10-C11-C12-C13 -69°; C11-C12-C13-O14 -177°; hydrogen bond O7-H···N2 1.80 Å, 3.13
- 4: C1-N2-C4-C5 -49°; N2-C4-C5-N6 -86°; C5-N6-O7-H22 -171°; C10-C11-C12-C13 -121°; C11-C12-C13-O14 -61°, 3.41

### CN(C)[C@]1(/C=N\O)SOC[C@@H]1CCO

- 1: C1-N2-C4-C5 -174°; N2-C4-C5-N6 37°; C5-N6-O7-H22 -8°; C10-C11-C12-C13 131°; C11-C12-C13-O14 -177°; hydrogen bond O7-H···N2 1.81 Å, 0.00
- 2: C1-N2-C4-C5 64°; N2-C4-C5-N6 89°; C5-N6-O7-H22 179°; C10-C11-C12-C13 -57°; C11-C12-C13-O14 75°; hydrogen bond O14-H···O9 1.94 Å, 2.29
- 3: C1-N2-C4-C5 175°; N2-C4-C5-N6 72°; C5-N6-O7-H22 180°; C10-C11-C12-C13 96°; C11-C12-C13-O14 -177°, 2.55
- 4: C1-N2-C4-C5 115°; N2-C4-C5-N6 -71°; C5-N6-O7-H22 -173°; C10-C11-C12-C13 66°; C11-C12-C13-O14 -71°, 2.79
- 5: C1-N2-C4-C5 175°; N2-C4-C5-N6 -49°; C5-N6-O7-H22 18°; C10-C11-C12-C13 64°; C11-C12-C13-O14 58°; hydrogen bond O7-H···N2 1.84 Å, 3.18